Vibrations (calculated, isolated molecules, harmonic)

CC(=O)O[C@@H](CN)CCF, C6H12FNO2:

Vibrational wavenumbers, cm⁻¹: 21, 42, 80, 92, 109, 136, 187, 213, 277, 299, 318, 408, 433, 492, 543, 614, 656, 813, 844, 874, 916, 959, 983, 1004, 1056, 1073, 1099, 1109, 1126, 1159, 1210, 1261, 1285, 1290, 1343, 1368, 1396, 1402, 1416, 1423, 1432, 1473, 1480, 1488, 1494, 1524, 1666, 1793, 3049, 3051, 3062, 3066, 3068, 3104, 3121, 3127, 3141, 3182, 3506, 3594
Zero-point energy: 489 kJ/mol
Entropy at 298.15 K (vibrations below 60 cm^-1 counted as 60): 451.0 J/(mol K)
Rotational constants (GHz): 1.768, 0.825, 0.620

CC(=O)O[C@@H](CN)C[S@@](C)=O, C6H13NO3S:

Vibrational wavenumbers, cm⁻¹: 42, 51, 77, 91, 118, 138, 199, 211, 241, 263, 300, 334, 341, 358, 393, 423, 457, 525, 611, 655, 688, 753, 841, 874, 924, 942, 960, 980, 996, 1057, 1068, 1074, 1089, 1102, 1149, 1183, 1265, 1284, 1287, 1330, 1339, 1367, 1406, 1415, 1437, 1451, 1460, 1480, 1488, 1490, 1512, 1679, 1790, 2995, 3039, 3050, 3067, 3090, 3107, 3121, 3142, 3147, 3159, 3183, 3447, 3586
Zero-point energy: 521 kJ/mol
Entropy at 298.15 K (vibrations below 60 cm^-1 counted as 60): 476.0 J/(mol K)
Rotational constants (GHz): 1.597, 0.566, 0.486

CC(=O)O[C@@H](CN)C[S@](C)=O, C6H13NO3S:

Vibrational wavenumbers, cm⁻¹: 53, 66, 82, 95, 132, 145, 162, 193, 221, 248, 256, 264, 333, 345, 374, 396, 508, 555, 604, 649, 702, 725, 834, 860, 908, 925, 956, 964, 1007, 1026, 1058, 1073, 1089, 1108, 1116, 1172, 1248, 1268, 1284, 1324, 1335, 1360, 1387, 1407, 1433, 1440, 1457, 1475, 1482, 1489, 1520, 1665, 1805, 3023, 3042, 3055, 3062, 3063, 3091, 3132, 3143, 3149, 3158, 3180, 3510, 3597
Zero-point energy: 519 kJ/mol
Entropy at 298.15 K (vibrations below 60 cm^-1 counted as 60): 479.6 J/(mol K)
Rotational constants (GHz): 1.008, 0.873, 0.554